Computed conformers (isolated molecules, atoms numbered as in the SMILES, hydrogens last, ±0.4 kJ/mol)

C[S@@](=O)[C@H]1O[C@@H]1[N+](=O)[O-]

| conformer | shape | ΔE (kJ/mol) |
| --- | --- | --- |
| 1 | C1-S2-C4-O5 -165°; O5-C6-N7-O8 157° | 0.0 |
| 2 | C1-S2-C4-O5 72°; O5-C6-N7-O8 151° | 4.2 |

CC(C)(C)CC(O)(O)C(N)=O

| conformer | shape | ΔE (kJ/mol) |
| --- | --- | --- |
| 1 | C1-C2-C5-C6 50°; C2-C5-C6-O7 -71°; C5-C6-O7-H23 115°; C5-C6-O8-H24 151°; C5-C6-C9-N10 75°; hydrogen bond O7-H···O11 1.99 Å | 0.0 |
| 2 | C1-C2-C5-C6 -77°; C2-C5-C6-O7 -79°; C5-C6-O7-H23 157°; C5-C6-O8-H24 106°; C5-C6-C9-N10 77°; hydrogen bond O8-H···O11 1.97 Å | 1.9 |
| 3 | C1-C2-C5-C6 71°; C2-C5-C6-O7 66°; C5-C6-O7-H23 141°; C5-C6-O8-H24 90°; C5-C6-C9-N10 110°; hydrogen bond O8-H···O11 2.18 Å | 6.0 |
| 4 | C1-C2-C5-C6 168°; C2-C5-C6-O7 47°; C5-C6-O7-H23 59°; C5-C6-O8-H24 172°; C5-C6-C9-N10 147° | 10.4 |

OC[C@@]1(/C=C/c2ncco2)C[C@@H]2CCO[C@@H](OC(F)(F)F)[C@@H]2C1

| conformer | shape | ΔE (kJ/mol) |
| --- | --- | --- |
| 1 | H24-O1-C2-C3 61°; O1-C2-C3-C4 -68°; C2-C3-C4-C5 99°; C4-C5-C6-N7 0°; O15-C16-O17-C18 -85°; C11 on C12 equatorial; O17 on C16 axial; C23 on C22 axial | 0.0 |
| 2 | H24-O1-C2-C3 177°; O1-C2-C3-C4 -62°; C2-C3-C4-C5 -112°; C4-C5-C6-N7 -180°; O15-C16-O17-C18 -62°; C11 on C12 equatorial; O17 on C16 axial; C23 on C22 axial | 1.9 |
| 3 | H24-O1-C2-C3 72°; O1-C2-C3-C4 -63°; C2-C3-C4-C5 -102°; C4-C5-C6-N7 -3°; O15-C16-O17-C18 -62°; C11 on C12 equatorial; O17 on C16 axial; C23 on C22 axial | 2.3 |
| 4 | H24-O1-C2-C3 -79°; O1-C2-C3-C4 175°; C2-C3-C4-C5 105°; C4-C5-C6-N7 0°; O15-C16-O17-C18 -63°; C11 on C12 equatorial; O17 on C16 axial; C23 on C22 axial | 4.7 |
| 5 | H24-O1-C2-C3 57°; O1-C2-C3-C4 -69°; C2-C3-C4-C5 -12°; C4-C5-C6-N7 -178°; O15-C16-O17-C18 -91° | 19.7 |